**Proton affinities, calculated (gas phase, 298.15 K, ±0.5 kcal/mol)**

O=C(CP(=O)(O)O)OCC1CC1

ion formed	atom	proton affinity (kcal/mol)
O=P(O)(O)CC(=[OH+])OCC1CC1	O	210.4
O=C(CP(O)(O)=[OH+])OCC1CC1	O	210.0

CC(C)(C)C(O)=CC(=O)C[Si](C)(C)C

ion formed	atom	proton affinity (kcal/mol)
CC(C)(C)C(O)=CC(=[OH+])C[Si](C)(C)C	O	217.3

CC(=O)N1CCN(C(N)=O)CC1

ion formed	atom	proton affinity (kcal/mol)
CC(=[OH+])N1CCN(C(N)=O)CC1	O	218.3
CC(=O)N1CCN(C(N)=[OH+])CC1	O	214.7

Oc1cccc(C=CCS)c1

ion formed	atom	proton affinity (kcal/mol)
Oc1cccc(C=CC[SH2+])c1	S	193.3
[OH2+]c1cccc(C=CCS)c1	O	178.8

COC(=O)c1cc(C(F)(F)F)nc(CO)n1

ion formed	atom	proton affinity (kcal/mol)
COC(=O)c1cc(C(F)(F)F)nc(CO)[nH+]1	N	216.1
COC(=O)c1cc(C(F)(F)F)[nH+]c(CO)n1	N	211.1
COC(=[OH+])c1cc(C(F)(F)F)nc(CO)n1	O	199.6